Computed isomers of C6H16N2O (isolated molecules, 298.15 K, ±0.4 kcal/mol)

isomer,enthalpy above the lowest of these (kcal/mol)
CC(C)C[C@@](N)(O)CN,0.0
CN(C)C[C@@H](O)CCN,20.0